## Calculated tautomers (isolated molecules, 298.15 K, from a machine-learned potential, ±0.5 kcal/mol)

tautomer A: tautomer B, ΔH (A to B) (kcal/mol), ΔG (A to B) (kcal/mol)
C=C(O)Oc1coc(C(=O)O)n1: CC(=O)Oc1coc(C(=O)O)n1, -26.9, -27.4